Isomers of C11H12O3 (calculated, isolated molecules, 298.15 K, ±0.2 kcal/mol)

isomer                     enthalpy above the lowest of these (kcal/mol)
CC(=O)C/C=C/C(=O)Cc1ccco1  0.0
CC(=O)C/C=C\C(=O)Cc1ccco1  0.0